Calculated bond dissociation enthalpy by substituent (isolated molecules, 298.15 K, from a machine-learned potential, ±1.9 kJ/mol)

{"substituent": "hydroxy", "molecule": "N#CCCCCCO", "product": "[CH2]CCCC#N + [CH2]O", "bond_dissociation_enthalpy_kj_per_mol": 361.6}
{"substituent": "methoxy", "molecule": "COCCCCCC#N", "product": "[CH2]OC + [CH2]CCCC#N", "bond_dissociation_enthalpy_kj_per_mol": 362.5}
{"substituent": "methylsulfonyl", "molecule": "CS(=O)(=O)CCCCCC#N", "product": "[CH2]S(C)(=O)=O + [CH2]CCCC#N", "bond_dissociation_enthalpy_kj_per_mol": 385.9}
{"substituent": "cyano", "molecule": "N#CCCCCCC#N", "product": "[CH2]C#N + [CH2]CCCC#N", "bond_dissociation_enthalpy_kj_per_mol": 347.7}
{"substituent": "hydroxymethyl", "molecule": "N#CCCCCCCO", "product": "[CH2]CCCC#N + [CH2]CO", "bond_dissociation_enthalpy_kj_per_mol": 375.5}
{"substituent": "methylthio", "molecule": "CSCCCCCC#N", "product": "[CH2]SC + [CH2]CCCC#N", "bond_dissociation_enthalpy_kj_per_mol": 340.2}
{"substituent": "acetyl", "molecule": "CC(=O)CCCCCC#N", "product": "[CH2]C(C)=O + [CH2]CCCC#N", "bond_dissociation_enthalpy_kj_per_mol": 351.3}
{"substituent": "fluoro", "molecule": "N#CCCCCCF", "product": "[CH2]CCCC#N + [CH2]F", "bond_dissociation_enthalpy_kj_per_mol": 383.9}
{"substituent": "H", "molecule": "CCCCCC#N", "product": "[CH3] + [CH2]CCCC#N", "bond_dissociation_enthalpy_kj_per_mol": 373.9}
{"substituent": "carbamoyl", "molecule": "N#CCCCCCC(N)=O", "product": "[CH2]CCCC#N + [CH2]C(N)=O", "bond_dissociation_enthalpy_kj_per_mol": 365.9}
{"substituent": "dimethylamino", "molecule": "CN(C)CCCCCC#N", "product": "[CH2]N(C)C + [CH2]CCCC#N", "bond_dissociation_enthalpy_kj_per_mol": 339.0}
{"substituent": "methoxycarbonyl", "molecule": "COC(=O)CCCCCC#N", "product": "[CH2]C(=O)OC + [CH2]CCCC#N", "bond_dissociation_enthalpy_kj_per_mol": 359.0}